Calculated bonds broken and formed (gas phase, 298.15 K, bond dissociation enthalpies in kJ/mol, from a machine-learned potential, ±2 kJ/mol)

C=CC(C)(C)CC=O + methane, C → ethane, CC + C=CC(C)CC=O: ΔH 17.0 kJ/mol
  broken: C-C in C=CC(C)(C)CC=O 304.7, C-H in methane, C 438.0
  formed: C-C in ethane, CC 376.5, C-H in C=CC(C)CC=O 349.2

C=CC(C)(C)CCN + hydrogen chloride, Cl → C=CC(C)(C)CCCl + ammonia, N: ΔH -13.0 kJ/mol
  broken: C-N in C=CC(C)(C)CCN 353.4, Cl-H in hydrogen chloride, Cl 431.1
  formed: C-Cl in C=CC(C)(C)CCCl 348.9, N-H in ammonia, N 448.6

C=CC(C)(C)CCc1ccccc1 + chlorine, ClCl → hydrogen chloride, Cl + C=CC(C)(C)CCc1ccc(Cl)cc1: ΔH -123.8 kJ/mol
  broken: H-C in C=CC(C)(C)CCc1ccccc1 472.1, Cl-Cl in chlorine, ClCl 242.0
  formed: H-Cl in hydrogen chloride, Cl 431.1, C-Cl in C=CC(C)(C)CCc1ccc(Cl)cc1 406.8

C=CC(C)(C)CCl + bromine, BrBr → hydrogen bromide, Br + C=CC(C)(C)C(Cl)Br: ΔH -32.9 kJ/mol
  broken: H-C in C=CC(C)(C)CCl 411.3, Br-Br in bromine, BrBr 192.5
  formed: H-Br in hydrogen bromide, Br 364.7, C-Br in C=CC(C)(C)C(Cl)Br 272.0

C=CC(C)(C)CF + ammonia, N → CC(C)(N)CF + ethylene, C=C: ΔH 32.7 kJ/mol
  broken: C-C in C=CC(C)(C)CF 408.7, N-H in ammonia, N 448.6
  formed: C-N in CC(C)(N)CF 362.5, C-H in ethylene, C=C 462.1

C=CC(C)(C)CN + bromine, BrBr → NCBr + C=CC(C)(C)Br: ΔH -50.4 kJ/mol
  broken: C-C in C=CC(C)(C)CN 276.9, Br-Br in bromine, BrBr 192.5
  formed: C-Br in NCBr 285.1, C-Br in C=CC(C)(C)Br 234.7

C=CC(C)(C)CNC(C)=O + hydrogen bromide, Br → bromomethane, CBr + C=CC(C)CNC(C)=O: ΔH 30.7 kJ/mol
  broken: C-C in C=CC(C)(C)CNC(C)=O 313.0, Br-H in hydrogen bromide, Br 364.7
  formed: C-Br in bromomethane, CBr 293.5, C-H in C=CC(C)CNC(C)=O 353.5